# Calculated bonds broken and formed (isolated molecules, 298.15 K, bond dissociation enthalpies in kcal/mol, machine-learned potential, ±0.5 kcal/mol)

C=CC=CC(=O)CC#N + N (ammonia) -> N#CN + C=CC=CC(C)=O; broken C-C in C=CC=CC(=O)CC#N 112.2, N-H in N (ammonia) 107.2; formed C-N in N#CN 116.9, C-H in C=CC=CC(C)=O 96.1; ΔH 219.4 - 213.0 = 6.4 kcal/mol

C=CC=CC(=O)COC + Cl (hydrogen chloride) -> CCl (chloromethane) + C=CC=CC(=O)CO; broken C-O in C=CC=CC(=O)COC 83.0, Cl-H in Cl (hydrogen chloride) 103.0; formed C-Cl in CCl (chloromethane) 83.6, O-H in C=CC=CC(=O)CO 108.3; ΔH 186.0 - 191.9 = -5.9 kcal/mol

C=CC=CC(=O)F + C (methane) -> CC(=O)F + C=CC=C (1,3-butadiene); broken C-C in C=CC=CC(=O)F 109.8, C-H in C (methane) 104.7; formed C-C in CC(=O)F 97.6, C-H in C=CC=C (1,3-butadiene) 111.8; ΔH 214.5 - 209.4 = 5.1 kcal/mol